## Electron affinities of radicals, calculated (gas phase, 298.15 K, ±1.8 kJ/mol)

| radical | anion | electron affinity (kJ/mol) |
| --- | --- | --- |
| [NH]C1CSC(N)C1 | [NH-]C1CSC(N)C1 | 137.7 |